# Conformers (calculated, gas phase, atoms numbered as in the SMILES, hydrogens last, from a machine-learned potential, ±0.4 kJ/mol)

## CSc1c(Cl)c(/C=N\c2ccc(C#N)cc2)cc(N)c1CO

conformer: shape | energy above the lowest (kJ/mol)
- 1: C1-S2-C3-C4 -76°; C4-C6-C7-N8 -135°; C7-N8-C9-C10 -125°; C17-C18-N19-H32 -147°; C18-C20-C21-O22 -63°; hydrogen bond N19-H···O22 2.13 Å | 0.00
- 2: C1-S2-C3-C4 76°; C4-C6-C7-N8 138°; C7-N8-C9-C10 -60°; C17-C18-N19-H32 16°; C18-C20-C21-O22 63°; hydrogen bond N19-H···O22 2.14 Å | 0.01
- 3: C1-S2-C3-C4 78°; C4-C6-C7-N8 -139°; C7-N8-C9-C10 -126°; C17-C18-N19-H32 14°; C18-C20-C21-O22 63°; hydrogen bond N19-H···O22 2.14 Å | 0.79
- 4: C1-S2-C3-C4 73°; C4-C6-C7-N8 -62°; C7-N8-C9-C10 -57°; C17-C18-N19-H32 16°; C18-C20-C21-O22 63°; hydrogen bond N19-H···O22 2.13 Å | 4.23

## OC[C@H](Br)OC(F)(F)F

- 1: H10-O1-C2-C3 -69°; O1-C2-C3-Br4 -175°; C2-C3-O5-C6 -147°; C3-O5-C6-F7 -58° | 0.00
- 2: H10-O1-C2-C3 65°; O1-C2-C3-Br4 -61°; C2-C3-O5-C6 -145°; C3-O5-C6-F7 -58° | 1.62
- 3: H10-O1-C2-C3 79°; O1-C2-C3-Br4 -175°; C2-C3-O5-C6 -143°; C3-O5-C6-F7 -58° | 8.64
- 4: H10-O1-C2-C3 -160°; O1-C2-C3-Br4 -171°; C2-C3-O5-C6 -144°; C3-O5-C6-F7 -58° | 9.18
- 5: H10-O1-C2-C3 66°; O1-C2-C3-Br4 -64°; C2-C3-O5-C6 42°; C3-O5-C6-F7 -74° | 13.18

## CS(=O)(=O)[C@H]1CC[C@H]2CCC[C@H]2O1

- 1: C1-S2-C5-C6 -175°; S2 on C5 equatorial; C9 on C8 axial; C11 on C12 equatorial | 0.00
- 2: C1-S2-C5-C6 -73°; S2 on C5 equatorial; C9 on C8 axial; C11 on C12 equatorial | 3.27
- 3: C1-S2-C5-C6 -173° | 8.39
- 4: C1-S2-C5-C6 -73° | 17.34

## CS(=O)(=O)[C@H]1CC[C@@H]2CCC[C@H]2O1

- 1: C1-S2-C5-C6 -174°; S2 on C5 equatorial; C9 on C8 equatorial; C11 on C12 equatorial | 0.00
- 2: C1-S2-C5-C6 -75°; S2 on C5 equatorial; C9 on C8 equatorial; C11 on C12 equatorial | 3.95
- 3: C1-S2-C5-C6 67°; S2 on C5 equatorial; C9 on C8 equatorial; C11 on C12 equatorial | 18.76
- 4: C1-S2-C5-C6 73° | 33.66